Electron affinities of radicals (calculated, gas phase, 298.15 K, ±0.5 kcal/mol)

{"radical": "CN(C)c1c[nH]c([NH])n1", "anion": "CN(C)c1c[nH]c([NH-])n1", "electron_affinity_kcal_per_mol": 30.7}
{"radical": "CN(C)C1=C[N]C(N(C)C)=N1", "anion": "CN(C)c1c[n-]c(N(C)C)n1", "electron_affinity_kcal_per_mol": 33.4}
{"radical": "CN(C)C1=C[N]C(N)=N1", "anion": "CN(C)c1c[n-]c(N)n1", "electron_affinity_kcal_per_mol": 33.8}
{"radical": "CN(C)C1=C[N]C(S)=N1", "anion": "CN(C)c1c[n-]c(S)n1", "electron_affinity_kcal_per_mol": 45.0}
{"radical": "CN(C)c1c[nH]c([S])n1", "anion": "CN(C)c1c[nH]c([S-])n1", "electron_affinity_kcal_per_mol": 49.9}
{"radical": "[CH2]S(=O)(=O)c1nc(N(C)C)c[nH]1", "anion": "[CH2-]S(=O)(=O)c1nc(N(C)C)c[nH]1", "electron_affinity_kcal_per_mol": 58.0}
{"radical": "CN(C)C1=C[N]C(S(C)(=O)=O)=N1", "anion": "CN(C)c1c[n-]c(S(C)(=O)=O)n1", "electron_affinity_kcal_per_mol": 62.8}